Computed enthalpies of isomers (isolated molecules, 298.15 K):

**C11H9N3O3S (±3 kJ/mol)**

isomer	ΔH relative to the lowest isomer listed (kJ/mol)
O=C(Nc1ccc([N+](=O)[O-])cc1)Nc1ccsc1	132.8
NC(=O)c1cccc([C@H](O)c2cnns2)c1C=O	0.0

**C11H13FOS (±1 kJ/mol)**

isomer	ΔH relative to the lowest isomer listed (kJ/mol)
O[C@]1(Sc2ccccc2)CC[C@@H](F)C1	0.0
O[C@]1(Sc2ccccc2)CC[C@H](F)C1	2.7

**C4H9F2NOS (±1.7 kJ/mol)**

isomer	ΔH relative to the lowest isomer listed (kJ/mol)
CSC[C@](N)(O)C(F)F	1.0
CS[C@](N)(O)CC(F)F	0.0

**C7H14O (±1.5 kJ/mol)**

isomer	ΔH relative to the lowest isomer listed (kJ/mol)
CC(C)CC[C@H]1CO1	94.2
C=CCCCCOC	102.0
C=CCCCCCO	65.0
CC[C@H](C=O)C(C)C	0.0